Proton affinities of CN(C)C1NCCS1 (calculated, gas phase, 298.15 K, ±0.02 eV)

ion formed: atom, proton affinity (eV)
C[NH+](C)C1NCCS1: N, 10.032
CN(C)C1[NH2+]CCS1: N, 9.581